Conformers, computed (isolated molecules, atoms numbered as in the SMILES, hydrogens last, machine-learned potential, ±0.4 kJ/mol)

**C=C[C@H]1CC[C@H](SC)C1**

conformer	shape	relative energy (kJ/mol)
1	C1-C2-C3-C4 119°; C5-C6-S7-C8 66°	0.00
2	C1-C2-C3-C4 4°; C5-C6-S7-C8 172°	0.03
3	C1-C2-C3-C4 123°; C5-C6-S7-C8 72°	0.24
4	C1-C2-C3-C4 -124°; C5-C6-S7-C8 172°	0.35
5	C1-C2-C3-C4 122°; C5-C6-S7-C8 -67°	1.10

**C=C[C@H]1CC[C@H]([SiH3])C1**

conformer	shape	relative energy (kJ/mol)
1	C1-C2-C3-C4 0°	0.00
2	C1-C2-C3-C4 3°	0.76
3	C1-C2-C3-C4 -126°	1.15
4	C1-C2-C3-C4 -118°	3.54